Calculated positions (Å), molecules relaxed and distorted. Atoms in the order of the SMILES, hydrogens last

## N#Cc1ccc(/C=N\CCCO)cc1

Relaxed:
26
positions
N 2.394 -0.233 -5.696
C 1.814 -0.359 -4.701
C 1.098 -0.509 -3.467
C 1.021 -1.763 -2.856
C 0.320 -1.899 -1.668
C -0.282 -0.794 -1.061
C -1.020 -1.013 0.206
N -1.056 -0.296 1.257
C -0.264 0.924 1.386
C 0.257 1.058 2.812
C -0.842 1.055 3.866
O -1.418 -0.221 4.057
C -0.210 0.451 -1.690
C 0.471 0.595 -2.889
H 1.500 -2.614 -3.315
H 0.244 -2.870 -1.198
H -1.594 -1.938 0.240
H 0.565 0.959 0.676
H -0.927 1.767 1.173
H 0.955 0.247 3.028
H 0.812 1.996 2.880
H -1.608 1.792 3.593
H -0.430 1.354 4.828
H -1.616 -0.554 3.172
H -0.707 1.306 -1.254
H 0.521 1.555 -3.382

0.460 eV higher:
26
positions
N 2.378 -0.237 -5.712
C 1.801 -0.345 -4.702
C 1.116 -0.469 -3.480
C 1.010 -1.784 -2.876
C 0.315 -1.879 -1.646
C -0.272 -0.784 -1.036
C -1.052 -1.037 0.200
N -1.053 -0.353 1.270
C -0.239 0.935 1.375
C 0.260 1.045 2.789
C -0.813 1.060 3.889
O -1.424 -0.189 4.070
C -0.192 0.488 -1.674
C 0.460 0.590 -2.881
H 1.489 -2.634 -3.311
H 0.233 -2.870 -1.212
H -1.577 -1.960 0.226
H 0.559 0.960 0.666
H -0.908 1.809 1.158
H 0.949 0.248 3.023
H 0.803 2.007 2.903
H -1.613 1.820 3.580
H -0.430 1.371 4.791
H -1.600 -0.571 3.166
H -0.682 1.380 -1.246
H 0.500 1.546 -3.392

## C=C(C)/C=C/[C@@H](C=O)[C@@H]1CO1

Relaxed:
23
positions
C 2.686 -0.493 2.110
C 1.410 -0.272 1.763
C 0.386 0.183 2.759
C 0.997 -0.478 0.376
C -0.238 -0.266 -0.097
C -0.634 -0.509 -1.522
C -1.535 -1.733 -1.589
O -2.611 -1.760 -2.131
C -1.295 0.679 -2.179
C -0.885 2.046 -1.870
O -2.098 1.503 -1.336
H 3.413 -0.822 1.379
H 3.029 -0.348 3.125
H 0.835 0.300 3.743
H -0.049 1.138 2.463
H -0.430 -0.535 2.834
H 1.771 -0.818 -0.305
H -1.025 0.088 0.557
H 0.264 -0.775 -2.092
H -1.122 -2.631 -1.095
H -1.742 0.475 -3.143
H -1.024 2.822 -2.611
H -0.101 2.208 -1.140

5.965 eV higher:
23
positions
C 2.607 -0.437 2.051
C 1.416 -0.324 1.861
C 0.301 0.207 2.755
C 1.117 -0.537 0.484
C -0.115 -0.245 -0.061
C -0.656 -0.373 -1.544
C -1.589 -1.670 -1.652
O -2.573 -1.713 -2.220
C -1.278 0.902 -2.186
C -0.973 2.131 -1.892
O -1.996 1.396 -1.325
H 3.373 -0.830 1.510
H 3.001 -0.325 3.086
H 0.896 0.360 3.756
H -0.130 1.216 2.485
H -0.600 -0.615 2.840
H 1.877 -0.763 -0.369
H -0.948 0.113 0.549
H 0.250 -0.713 -2.181
H -1.096 -2.623 -1.130
H -1.698 0.494 -3.161
H -1.036 2.629 -2.689
H 0.013 2.134 -1.001